Geometry, calculated (gas phase, Å, at the energy minimum):

33
C13H11F3N2O4
F 3.373 -0.997 -3.344
C 1.343 1.170 -0.452
H 1.206 1.721 -1.380
H 0.567 -2.594 2.504
H -6.598 0.721 1.207
O -4.619 0.710 0.846
H 1.521 -1.155 2.900
C 2.591 -1.583 -2.443
H -5.837 2.336 1.274
O 2.422 -0.759 0.473
O -3.686 2.475 -0.180
N -1.132 -1.200 1.096
C 1.232 -1.490 0.800
H 5.726 1.476 -1.304
C 0.042 0.616 0.046
N -2.283 -0.548 0.997
C -0.007 -0.642 0.651
C -2.292 0.661 0.439
C -1.155 1.288 -0.063
O 1.815 -0.692 -1.785
H 2.329 -2.597 2.262
C 4.765 1.063 -1.121
F 1.782 -2.412 -3.084
C 1.425 -1.994 2.213
H -1.241 2.263 -0.522
C -3.599 1.384 0.331
H -6.127 1.566 -0.295
C 3.687 0.571 -0.918
H 1.773 1.846 0.287
C -5.878 1.386 0.748
F 3.370 -2.294 -1.636
C 2.345 0.042 -0.661
H 1.142 -2.336 0.114

Structure: C#C[C@]1(OC(F)(F)F)Cc2cc(C(=O)OC)nnc2[C@H](C)O1

33
C13H11F3N2O4
O -2.769 -0.734 3.444
H 2.297 -0.397 -1.120
C -1.151 -1.216 1.779
H -2.380 -4.126 4.803
H -1.985 0.752 1.618
C 1.212 -1.638 -2.499
C -2.634 -3.101 4.560
C -1.289 0.041 1.196
H 3.539 2.431 0.965
H 1.890 -1.438 -3.325
O -1.824 -2.771 3.424
H -3.687 -3.011 4.309
C 1.318 3.143 -3.329
C -0.512 0.320 0.093
H 1.494 -2.565 -2.007
O 0.480 2.912 -2.287
O 0.934 0.687 -2.225
C 2.746 2.262 0.279
C 0.353 -0.697 -0.327
H -0.700 2.458 0.067
C -0.559 1.634 -0.630
N -0.300 -2.143 1.344
F 2.594 2.922 -3.036
N 0.458 -1.874 0.290
H -1.375 1.644 -1.353
C 1.865 2.083 -0.522
F 1.176 4.416 -3.664
C 1.278 -0.501 -1.505
H -2.405 -2.438 5.390
H 0.199 -1.737 -2.887
C -2.002 -1.538 2.970
F 1.012 2.407 -4.390
C 0.727 1.815 -1.423

Structure: C#C[C@]1(OC(F)(F)F)Cc2cc(C(=O)OC)nnc2[C@@H](C)O1

46
C17H25NO2S
C -2.314 0.168 -1.741
H 0.207 -1.996 0.393
C 2.853 1.051 1.943
C 0.858 -0.524 1.871
C -2.694 1.518 -3.703
H 1.650 -3.240 1.586
H 3.159 0.630 2.900
C -1.599 1.129 -2.702
N 2.936 -0.966 0.538
H -1.060 -1.433 1.479
C -3.685 0.325 -3.727
H -3.762 -0.124 -4.715
C -3.920 1.539 -0.093
H -1.040 0.773 0.344
O -1.458 -0.709 -1.015
H -4.682 0.657 -3.444
H 1.889 -1.046 3.694
C 2.057 0.064 1.092
H 0.364 0.293 2.405
C -3.191 0.914 -0.822
H -1.150 1.979 -2.194
S 1.082 2.551 0.596
H -0.803 0.559 -3.181
H -2.275 1.728 -4.685
H -2.453 -1.383 -3.167
C 2.227 -2.618 2.274
C 1.566 0.910 -0.091
C -0.585 -0.109 -0.119
H 4.040 -1.461 2.226
H 2.446 -1.433 -0.218
H 2.394 1.056 -0.780
C 3.374 -1.959 1.518
C 1.333 -1.553 2.901
H -4.561 2.088 0.552
H 0.463 -2.011 3.376
C 1.991 2.293 2.153
C -0.177 -1.121 0.919
H 3.755 1.311 1.387
H 2.595 3.173 2.358
H 2.620 -3.282 3.047
O 0.563 0.306 -0.859
H -3.203 2.420 -3.368
H 3.972 -2.703 0.993
C -3.145 -0.680 -2.703
H 1.284 2.163 2.971
H -3.919 -1.245 -2.188

Structure: C#CC1(O[C@H]2C[C@H]3CCCN[C@]34CCS[C@@H]4O2)CCCC1

46
C17H25NO2S
H -3.122 1.017 0.636
H 0.118 3.584 1.527
C -2.168 1.317 2.605
C -0.583 -3.664 -0.458
C 0.166 -2.648 -1.323
H 2.261 -1.327 -2.690
H -3.502 2.557 1.407
H 1.618 0.322 -0.218
H -0.153 -0.150 -2.651
C -2.283 4.187 -1.362
H 0.587 1.378 -2.173
C -1.942 3.442 -0.477
C 0.740 -1.581 -0.372
C -1.534 2.528 0.597
H 2.815 -3.310 -0.929
C 3.579 -1.302 -0.971
H -2.581 4.849 -2.136
H 0.072 -4.462 -0.113
C 1.294 -0.319 -1.044
C -0.472 -1.202 0.481
H -1.420 -4.110 -0.988
N 1.794 -2.088 0.503
C 2.998 -2.491 -0.218
H -0.007 1.535 2.797
H -0.899 2.599 3.873
C 2.529 -0.654 -1.870
H 0.941 -3.140 -1.909
C -0.897 2.157 2.879
H 4.444 -1.624 -1.552
H -0.170 -0.624 1.355
O -1.444 -0.494 -0.285
H -2.910 1.441 3.392
C -2.719 1.813 1.258
C 0.207 0.427 -1.797
H -1.820 1.104 -1.417
O -0.539 1.618 0.109
H 3.924 -0.565 -0.243
H -1.931 0.256 2.556
H 1.438 -2.849 1.069
H 3.717 -2.859 0.514
H 2.927 0.256 -2.324
H -1.494 4.084 2.058
S -1.205 -2.757 1.008
H -0.533 -2.182 -2.015
C -0.964 0.703 -0.871
C -0.878 3.228 1.783

Structure: C#CC1(O[C@H]2C[C@@H]3CCCN[C@]34CCS[C@@H]4O2)CCCC1